Geometry, computed (isolated molecules, Å, at the energy minimum):

O=C[C@@]1(Br)CCCOC1, C6H9BrO2

Rotational constants (GHz): 1.892, 0.801, 0.712

18
O=C[C@@]1(Br)CCCOC1 C6H9BrO2
H 0.17 -2.01 -0.59
H 0.49 -2.07 1.15
H 1.34 -0.43 -1.87
O 1.55 -0.66 0.17
H 0.34 1.82 -1.75
O -0.87 1.37 2.09
H -1.26 -0.02 -1.50
H 0.62 1.88 -0.01
H -1.73 1.25 -0.37
Br -2.42 -1.57 0.70
C -0.71 0.19 1.90
C 0.36 -1.40 0.30
C -0.95 0.53 -0.61
H 2.47 0.66 -1.05
C -0.81 -0.46 0.53
H -0.47 -0.50 2.72
C 0.39 1.22 -0.84
C 1.50 0.19 -0.98

O=CC1(C(=O)c2nnns2)CCCCC1, C9H11N3O2S

Rotational constants (GHz): 1.024, 0.376, 0.313

26
O=CC1(C(=O)c2nnns2)CCCCC1 C9H11N3O2S
N 2.01 -1.28 4.14
H -2.79 -0.74 -0.25
H 1.00 0.80 -3.22
C -0.75 0.01 0.24
H -0.97 -0.53 -2.50
C 0.88 0.52 -2.17
H -0.80 -2.02 -0.51
H 0.45 -1.56 -2.61
O -1.87 -0.45 2.31
C 0.05 1.31 0.08
C 0.26 1.67 -1.39
C 0.01 -0.73 -2.06
H -0.69 1.95 -1.84
H 0.82 -1.40 -0.19
N 2.53 -1.07 2.98
S 0.36 -1.08 4.12
H 1.02 1.18 0.56
C -0.15 -1.14 -0.60
C -2.21 0.19 -0.19
C -0.83 -0.39 1.70
O -2.71 1.25 -0.46
H 1.87 0.30 -1.77
C 0.42 -0.71 2.47
N 1.65 -0.74 2.01
H -0.48 2.12 0.59
H 0.90 2.55 -1.44

O=C[C@@]1(C(F)(F)F)c2ocnc2O[C@@]1(O)F, C7H3F4NO4

Rotational constants (GHz): 0.735, 0.562, 0.498

19
O=C[C@@]1(C(F)(F)F)c2ocnc2O[C@@]1(O)F C7H3F4NO4
C -0.82 -1.20 0.15
F -1.60 1.55 0.79
C 1.29 -0.64 1.48
H -2.57 -1.84 0.44
O 1.38 1.30 -1.33
C 0.55 0.41 -0.73
O -1.94 -1.27 0.89
C 0.16 -0.04 0.62
F -0.93 0.62 2.62
O 2.44 -0.57 1.13
F 0.32 2.06 1.62
C -0.54 1.06 1.43
H 0.98 -1.10 2.42
O -1.13 -1.05 -1.22
C -0.20 -0.16 -1.67
N 0.10 0.31 -2.92
F -0.12 -2.38 0.25
H 1.59 1.78 -3.34
C 1.04 1.17 -2.64

O=C[C@@]1(C(F)(F)F)c2ocnc2O[C@]1(O)F, C7H3F4NO4

Rotational constants (GHz): 0.769, 0.549, 0.483

19
O=C[C@@]1(C(F)(F)F)c2ocnc2O[C@]1(O)F C7H3F4NO4
F 1.15 2.63 0.42
C -0.90 -0.35 -0.30
F 0.70 0.55 2.22
C 1.29 0.35 -1.35
C 0.91 -0.21 1.12
F -0.91 2.23 0.93
H 2.15 1.03 -1.34
C 0.30 0.50 -0.17
O 0.23 -1.44 1.35
O 1.11 -0.47 -2.21
C -0.84 -1.40 0.52
F -0.35 2.52 -1.13
C 0.04 1.99 0.04
H -3.38 -2.03 -1.18
O 2.24 -0.41 0.94
N -1.86 -2.28 0.29
C -2.49 -1.70 -0.68
O -1.96 -0.52 -1.12
H 2.56 -0.97 1.66

O=C[C@@]1([C@@H](NO)O[C@H]2C[C@H](C(=O)O)C2)CCCSC1, C12H19NO5S

Rotational constants (GHz): 0.732, 0.157, 0.152

38
O=C[C@@]1([C@@H](NO)O[C@H]2C[C@H](C(=O)O)C2)CCCSC1 C12H19NO5S
C 3.44 1.06 1.15
C 4.28 -0.19 1.41
C -3.80 0.44 -3.16
H 4.04 1.75 0.55
H -0.60 0.96 -2.79
O -4.05 1.67 -3.65
H 1.14 -1.49 2.88
H 5.00 -0.02 2.21
H -0.58 -1.72 -1.61
H -0.29 1.80 1.30
H 1.70 1.63 -0.02
C -2.59 -0.77 -1.21
O -4.37 -0.55 -3.55
H 4.82 -0.48 0.51
C 0.17 -0.81 0.58
H 3.22 1.57 2.09
H -4.73 1.55 -4.33
N -0.82 -1.45 1.42
S 3.25 -1.63 1.85
C -1.06 -0.76 -1.45
O -0.34 -0.02 -0.47
C 0.34 1.25 2.01
C 1.11 0.08 1.39
H 2.11 -0.09 3.30
H -3.07 -1.63 -1.67
H -1.39 -2.06 0.84
H -1.70 -0.57 2.85
C -2.71 0.46 -2.13
C 1.82 -0.74 2.48
H -2.72 1.41 -1.59
H -1.34 -0.45 -3.59
H 0.76 -1.64 0.17
O 0.47 1.61 3.16
C -1.29 0.13 -2.67
C 2.14 0.73 0.43
H 2.34 0.04 -0.40
H -2.93 -0.64 -0.18
O -1.74 -0.46 1.90

O=C[C@@]1([C@H](NO)O[C@H]2C[C@@H](C(=O)O)C2)CCCSC1, C12H19NO5S

Rotational constants (GHz): 0.622, 0.168, 0.166

38
O=C[C@@]1([C@H](NO)O[C@H]2C[C@@H](C(=O)O)C2)CCCSC1 C12H19NO5S
H -0.72 -0.97 0.49
H 2.16 -0.01 2.55
H 2.22 1.53 1.65
H -3.81 0.25 -1.45
O -0.50 0.27 2.58
C 4.77 1.12 1.01
H -3.25 -3.44 -1.04
H -1.08 1.72 1.42
C -3.08 -2.40 -1.33
S -1.34 -2.30 -1.79
H -3.69 -2.20 -2.21
C 2.87 0.15 -0.47
C -0.79 0.10 0.27
H 3.13 -0.55 -1.25
H -2.89 -1.72 0.70
H 1.38 -1.15 0.45
C 3.67 0.11 0.86
C 2.35 0.45 1.59
H 6.50 1.33 1.65
O 0.47 0.59 -0.13
C -3.20 0.01 -0.57
C -1.28 -0.52 -2.11
O 4.70 2.28 0.67
H -1.91 -0.29 -2.97
O -1.53 2.20 -2.43
C -3.45 -1.45 -0.20
H 2.87 1.17 -0.85
H -3.53 0.65 0.25
O 5.87 0.61 1.59
N -1.30 0.73 1.47
C 1.61 -0.09 0.35
C -1.74 0.32 -0.92
H 4.04 -0.88 1.10
C -1.70 1.79 -1.30
H -0.26 -0.28 -2.38
H -1.88 2.50 -0.48
H -1.16 -0.06 3.19
H -4.51 -1.58 0.03